Enthalpies of homolysis (computed, gas phase, 298.15 K, ±2 kJ/mol):

**CC(=O)N(C)Cc1ccc(C(F)(F)F)cc1**

bond: radicals formed | enthalpy of homolysis (kJ/mol)
C-N: C[N]C(C)=O + [CH2]c1ccc(C(F)(F)F)cc1 | 325.9
C-H: CC(=O)N(C)[CH]c1ccc(C(F)(F)F)cc1 + hydrogen atom, [H] | 355.7
C-C: methyl radical, [CH3] + CN([C]=O)Cc1ccc(C(F)(F)F)cc1 | 362.5
C-N: CC(=O)[N]Cc1ccc(C(F)(F)F)cc1 + methyl radical, [CH3] | 376.9
C-N: acetyl radical, C[C]=O + C[N]Cc1ccc(C(F)(F)F)cc1 | 380.8
C-H: [CH2]N(Cc1ccc(C(F)(F)F)cc1)C(C)=O + hydrogen atom, [H] | 386.8
C-C: [CH2]N(C)C(C)=O + FC(F)(F)c1cc[c]cc1 | 399.6
C-H: [CH2]C(=O)N(C)Cc1ccc(C(F)(F)F)cc1 + hydrogen atom, [H] | 414.3
C-C: CC(=O)N(C)Cc1cc[c]cc1 + F[C](F)F | 463.4
C-H: CC(=O)N(C)Cc1[c]cc(C(F)(F)F)cc1 + hydrogen atom, [H] | 472.8
C-H: CC(=O)N(C)Cc1c[c]c(C(F)(F)F)cc1 + hydrogen atom, [H] | 476.5
C-F: CC(=O)N(C)Cc1ccc([C](F)F)cc1 + fluorine atom, [F] | 499.1

**CC(=O)N(C)Cc1ccc(C)cc1**

C-N: C[N]C(C)=O + [CH2]c1ccc(C)cc1 | 325.5
C-H: CC(=O)N(C)[CH]c1ccc(C)cc1 + hydrogen atom, [H] | 358.6
C-C: methyl radical, [CH3] + Cc1ccc(CN(C)[C]=O)cc1 | 359.9
C-H: [CH2]c1ccc(CN(C)C(C)=O)cc1 + hydrogen atom, [H] | 373.8
C-N: CC(=O)[N]Cc1ccc(C)cc1 + methyl radical, [CH3] | 375.7
C-N: acetyl radical, C[C]=O + C[N]Cc1ccc(C)cc1 | 382.8
C-H: [CH2]N(Cc1ccc(C)cc1)C(C)=O + hydrogen atom, [H] | 386.2
C-C: [CH2]N(C)C(C)=O + Cc1cc[c]cc1 | 398.5
C-H: [CH2]C(=O)N(C)Cc1ccc(C)cc1 + hydrogen atom, [H] | 414.3
C-C: CC(=O)N(C)Cc1cc[c]cc1 + methyl radical, [CH3] | 432.0
C-H: CC(=O)N(C)Cc1c[c]c(C)cc1 + hydrogen atom, [H] | 469.9
C-H: CC(=O)N(C)Cc1[c]cc(C)cc1 + hydrogen atom, [H] | 470.0